Bond dissociation enthalpies, computed (isolated molecules, 298.15 K, ±2 kJ/mol)

CP(C)CC(O)[Si](C)(C)C:

bond: radicals formed, bond dissociation enthalpy (kJ/mol)
C-P: C[P]C + [CH2]C(O)[Si](C)(C)C, 298.3
C-P: methyl radical ([CH3]) + C[P]CC(O)[Si](C)(C)C, 313.2
C-C: [CH2]P(C)C + C[Si](C)(C)[CH]O, 321.1
C-Si: CP(C)C[CH]O + C[Si](C)C, 340.6
C-H: CP(C)C[C](O)[Si](C)(C)C + hydrogen atom ([H]), 364.7
C-O: CP(C)C[CH][Si](C)(C)C + hydroxyl radical ([OH]), 367.8
C-Si: C[Si](C)C(O)CP(C)C + methyl radical ([CH3]), 389.3
C-H: CP(C)[CH]C(O)[Si](C)(C)C + hydrogen atom ([H]), 392.3
O-H: CP(C)CC([O])[Si](C)(C)C + hydrogen atom ([H]), 394.8
C-H: [CH2]P(C)CC(O)[Si](C)(C)C + hydrogen atom ([H]), 406.8
C-H: [CH2][Si](C)(C)C(O)CP(C)C + hydrogen atom ([H]), 422.8

CP(C)CCO:

C-P: C[P]C + [CH2]CO, 307.4
C-P: methyl radical ([CH3]) + C[P]CCO, 312.2
C-C: [CH2]P(C)C + [CH2]O, 342.2
C-O: [CH2]CP(C)C + hydroxyl radical ([OH]), 390.0
C-H: CP(C)C[CH]O + hydrogen atom ([H]), 391.7
C-H: CP(C)[CH]CO + hydrogen atom ([H]), 402.2
C-H: [CH2]P(C)CCO + hydrogen atom ([H]), 407.3
O-H: CP(C)CC[O] + hydrogen atom ([H]), 442.1

CS(=O)(=O)CC(O)OC(F)(F)F:

C-S: C[S](=O)=O + [CH2]C(O)OC(F)(F)F, 308.7
C-S: methyl radical ([CH3]) + O=[S](=O)CC(O)OC(F)(F)F, 309.6
C-C: [CH2]S(C)(=O)=O + O[CH]OC(F)(F)F, 395.7
C-O: CS(=O)(=O)C[CH]O + [O]C(F)(F)F, 407.1
C-H: CS(=O)(=O)C[C](O)OC(F)(F)F + hydrogen atom ([H]), 408.5
C-O: CS(=O)(=O)C[CH]OC(F)(F)F + hydroxyl radical ([OH]), 421.9
C-H: CS(=O)(=O)[CH]C(O)OC(F)(F)F + hydrogen atom ([H]), 434.6
C-O: CS(=O)(=O)CC([O])O + F[C](F)F, 435.0
C-H: [CH2]S(=O)(=O)CC(O)OC(F)(F)F + hydrogen atom ([H]), 440.2
O-H: CS(=O)(=O)CC([O])OC(F)(F)F + hydrogen atom ([H]), 462.8
C-F: CS(=O)(=O)CC(O)O[C](F)F + fluorine atom ([F]), 532.4